Computed geometry and vibrations (gas phase, Å, at the energy minimum)

**CC(C)c1ccc(C=O)[nH]1, C8H11NO**

21
CC(C)c1ccc(C=O)[nH]1
C -1.0312 -2.1466 0.1682
C -0.3948 -1.0767 1.0553
C -1.4620 -0.3320 1.8573
C 0.4485 -0.1342 0.2579
C 1.8088 0.1218 0.3251
C 2.1114 1.0986 -0.6467
C 0.9258 1.4170 -1.2856
C 0.6319 2.3437 -2.3503
O -0.4878 2.5079 -2.8049
N -0.0664 0.6578 -0.7204
H -1.5943 -2.8558 0.7741
H -1.7240 -1.6974 -0.5452
H -0.2761 -2.6930 -0.3943
H 0.2833 -1.5676 1.7557
H -2.0268 -1.0291 2.4756
H -1.0155 0.4221 2.5029
H -2.1686 0.1679 1.1929
H 2.4933 -0.3527 1.0072
H 3.0739 1.5289 -0.8652
H 1.4947 2.9074 -2.7379
H -1.0242 0.7119 -1.0217

Frequencies (harmonic, cm-1): 25, 109, 119, 156, 230, 234, 271, 281, 318, 424, 466, 520, 585, 630, 641, 717, 776, 796, 874, 895, 934, 974, 988, 1008, 1020, 1056, 1087, 1139, 1174, 1217, 1262, 1317, 1345, 1350, 1392, 1405, 1424, 1462, 1475, 1492, 1499, 1507, 1513, 1543, 1612, 1712, 2971, 3033, 3035, 3055, 3105, 3111, 3124, 3126, 3244, 3258, 3648
Zero-point energy: 465 kJ/mol
Entropy at 298.15 K (vibrations below 60 cm^-1 counted as 60): 408.5 J/(mol K)
Rotational constants (GHz): 2.382, 0.841, 0.717

**CN(C)CN(c1ccccc1NN)c1cccc2ccnnc12, C17H20N6**

43
CN(C)CN(c1ccccc1NN)c1cccc2ccnnc12
C 1.4449 -1.9072 -1.0980
N 0.0472 -1.7426 -1.4846
C -0.1982 -2.4221 -2.7490
C -0.2900 -0.3163 -1.6393
N -0.4232 0.3899 -0.3819
C -1.7243 0.3997 0.2230
C -2.4656 1.5731 0.1398
C -3.7231 1.6711 0.7216
C -4.2370 0.5688 1.3953
C -3.5130 -0.6125 1.4850
C -2.2456 -0.7169 0.9025
N -1.4515 -1.8537 1.0348
N -2.1308 -3.0205 1.4700
C 0.6380 0.8721 0.3814
C 0.5491 0.8566 1.7641
C 1.5768 1.3479 2.5895
C 2.7333 1.8597 2.0641
C 2.8640 1.9203 0.6604
C 3.9881 2.4625 0.0173
C 3.9866 2.5338 -1.3491
N 2.9465 2.1198 -2.1146
N 1.8996 1.5950 -1.5437
C 1.8256 1.4576 -0.1926
H 1.6184 -1.4495 -0.1260
H 2.1293 -1.4542 -1.8281
H 1.6704 -2.9698 -1.0186
H 0.4103 -2.0103 -3.5663
H 0.0421 -3.4788 -2.6449
H -1.2488 -2.3287 -3.0196
H -1.2633 -0.2702 -2.1254
H 0.4469 0.1888 -2.2636
H -2.0279 2.4110 -0.3864
H -4.2873 2.5893 0.6503
H -5.2133 0.6240 1.8568
H -3.9067 -1.4677 2.0115
H -0.8716 -2.0004 0.2078
H -1.4789 -3.5625 2.0183
H -2.4061 -3.5814 0.6703
H -0.3305 0.4308 2.2233
H 1.4437 1.2972 3.6612
H 3.5321 2.2277 2.6923
H 4.8268 2.8256 0.5959
H 4.8173 2.9427 -1.9048

Frequencies (harmonic, cm-1): 20, 34, 49, 60, 74, 94, 114, 121, 158, 171, 193, 219, 234, 243, 251, 264, 275, 298, 317, 346, 383, 402, 417, 432, 458, 473, 494, 516, 524, 558, 566, 574, 594, 616, 649, 685, 716, 753, 762, 768, 789, 809, 821, 830, 856, 860, 880, 883, 895, 919, 961, 986, 990, 993, 1010, 1018, 1040, 1058, 1058, 1066, 1081, 1097, 1116, 1122, 1133, 1158, 1161, 1171, 1186, 1198, 1216, 1232, 1265, 1283, 1288, 1301, 1309, 1313, 1317, 1343, 1352, 1374, 1405, 1422, 1442, 1453, 1467, 1477, 1492, 1495, 1499, 1509, 1512, 1518, 1522, 1531, 1579, 1585, 1628, 1642, 1647, 1651, 1689, 2965, 2972, 3056, 3078, 3084, 3114, 3124, 3128, 3181, 3183, 3185, 3187, 3200, 3207, 3210, 3213, 3225, 3339, 3458, 3578
Zero-point energy: 936 kJ/mol
Entropy at 298.15 K (vibrations below 60 cm^-1 counted as 60): 609.9 J/(mol K)
Rotational constants (GHz): 0.414, 0.200, 0.172

**CCCC(=O)O/N=C/[N+](=O)[O-], C5H8N2O4**

19
CCCC(=O)O/N=C/[N+](=O)[O-]
C -0.8719 0.2669 -3.0172
C -1.5388 -0.1626 -1.7195
C -0.5704 -0.0761 -0.5513
C -1.2188 -0.4951 0.7348
O -2.3414 -0.8582 0.8869
O -0.4354 -0.4612 1.8969
N 0.8587 -0.0361 1.6698
C 1.5034 -0.0310 2.7580
N 2.8999 0.3977 2.6983
O 3.3784 0.7235 1.6306
O 3.4724 0.3847 3.7812
H -0.5145 1.2947 -2.9531
H -0.0162 -0.3676 -3.2479
H -1.5679 0.2066 -3.8515
H -1.9121 -1.1829 -1.8033
H -2.4066 0.4637 -1.5136
H -0.1831 0.9365 -0.4277
H 0.3102 -0.6996 -0.7139
H 1.1543 -0.3041 3.7427

Frequencies (harmonic, cm-1): 29, 70, 73, 87, 102, 148, 170, 250, 280, 280, 322, 355, 477, 545, 614, 642, 721, 753, 779, 865, 886, 914, 933, 996, 1052, 1071, 1123, 1131, 1154, 1262, 1284, 1330, 1335, 1387, 1414, 1424, 1455, 1500, 1510, 1517, 1609, 1672, 1865, 3038, 3056, 3065, 3086, 3101, 3120, 3124, 3226
Zero-point energy: 372 kJ/mol
Entropy at 298.15 K (vibrations below 60 cm^-1 counted as 60): 453.9 J/(mol K)
Rotational constants (GHz): 2.108, 0.468, 0.386